Bond lengths and angles (computed, gas phase, atoms numbered as in the SMILES, hydrogens last):

**C=C[C@H](OC(=O)C[C@@H]1CO1)c1ccc(C#N)cc1**

bond: length (Å)
C1=C2: 1.330
C2-C3: 1.496
C3-O4: 1.440
O4-C5: 1.346
C5=O6: 1.203
C5-C7: 1.507
C7-C8: 1.505
C8-C9: 1.459
C9-O10: 1.433
C3-C11: 1.513
C11:C12: 1.395
C12:C13: 1.385
C13:C14: 1.397
C14-C15: 1.434
C15#N16: 1.158
C14:C17: 1.394
C17:C18: 1.389
O10-C8: 1.431
C18:C11: 1.392

angle: value (degrees)
C1-C2-C3: 122.7
C2-C3-O4: 106.6
C2-C3-C11: 111.6
O4-C3-C11: 110.4
C3-O4-C5: 115.4
O4-C5-O6: 124.2
O4-C5-C7: 111.4
O6-C5-C7: 124.4
C5-C7-C8: 108.7
C7-C8-C9: 121.3
C7-C8-O10: 115.3
C9-C8-O10: 59.4
C8-C9-O10: 59.3
C9-O10-C8: 61.3

**OC(O)CF**

bond: length (Å)
O1-C2: 1.403
C2-O3: 1.396
C2-C4: 1.511
C4-F5: 1.386

angle: value (degrees)
O1-C2-O3: 112.0
O1-C2-C4: 107.2
O3-C2-C4: 111.5
C2-C4-F5: 108.8

**CP(C)C[P@H]P(C)C**

bond: length (Å)
C1-P2: 1.835
P2-C3: 1.835
P2-C4: 1.845
C4-P5: 1.857
P5-P6: 2.207
P6-C7: 1.842
P6-C8: 1.845

angle: value (degrees)
C1-P2-C3: 99.3
C1-P2-C4: 99.4
C3-P2-C4: 99.0
P2-C4-P5: 110.6
C4-P5-P6: 100.0
P5-P6-C7: 99.5
P5-P6-C8: 96.1
C7-P6-C8: 98.6

**C=C[C@H](OC(F)(F)F)S/C=C/[C@@H]1CO1**

bond: length (Å)
C1=C2: 1.330
C2-C3: 1.492
C3-O4: 1.450
O4-C5: 1.341
C5-F6: 1.319
C5-F7: 1.342
C5-F8: 1.335
C3-S9: 1.802
S9-C10: 1.751
C10=C11: 1.336
C11-C12: 1.471
C12-C13: 1.465
C13-O14: 1.426
O14-C12: 1.435

angle: value (degrees)
C1-C2-C3: 122.5
C2-C3-O4: 110.2
C2-C3-S9: 108.6
O4-C3-S9: 108.1
C3-O4-C5: 115.2
O4-C5-F6: 108.3
O4-C5-F7: 112.2
O4-C5-F8: 113.1
F6-C5-F7: 108.1
F6-C5-F8: 108.7
F7-C5-F8: 106.4
C3-S9-C10: 99.6
S9-C10-C11: 122.2
C10-C11-C12: 122.2